# Calculated enthalpies of homolysis (gas phase, 298.15 K, from a machine-learned potential, ±0.6 kcal/mol)

## N#Cc1cccc2cc(Cc3ccccc3)[nH]c12

bond: radicals formed; enthalpy of homolysis (kcal/mol)
- C-C: [C]#N + [c]1cccc2cc(Cc3ccccc3)[nH]c12; 136.8
- C-H: N#Cc1cccc2[c]c(Cc3ccccc3)[nH]c12 + hydrogen atom ([H]); 120.2
- C-H: N#Cc1[c]ccc2cc(Cc3ccccc3)[nH]c12 + hydrogen atom ([H]); 114.7
- C-H: N#Cc1c[c]cc2cc(Cc3ccccc3)[nH]c12 + hydrogen atom ([H]); 113.6
- C-H: N#Cc1cc[c]c2cc(Cc3ccccc3)[nH]c12 + hydrogen atom ([H]); 113.2
- C-H: N#Cc1cccc2cc(Cc3cc[c]cc3)[nH]c12 + hydrogen atom ([H]); 113.1
- C-H: N#Cc1cccc2cc(Cc3c[c]ccc3)[nH]c12 + hydrogen atom ([H]); 112.7
- C-H: N#Cc1cccc2cc(Cc3[c]cccc3)[nH]c12 + hydrogen atom ([H]); 112.6
- C-C: N#Cc1cccc2c[c][nH]c12 + benzyl radical ([CH2]c1ccccc1); 100.1
- N-H: N#Cc1cccc2c1[N]C(Cc1ccccc1)=C2 + hydrogen atom ([H]); 95.0
- C-C: [CH2]c1cc2cccc(C#N)c2[nH]1 + phenyl radical ([c]1ccccc1); 88.7
- C-H: N#Cc1cccc2cc([CH]c3ccccc3)[nH]c12 + hydrogen atom ([H]); 80.4

## COC(=O)c1ncccc1C(F)(F)F

- C-F: COC(=O)c1ncccc1[C](F)F + fluorine atom ([F]); 118.7
- C-H: COC(=O)c1nc[c]cc1C(F)(F)F + hydrogen atom ([H]); 114.1
- C-H: COC(=O)c1ncc[c]c1C(F)(F)F + hydrogen atom ([H]); 113.8
- C-H: COC(=O)c1n[c]ccc1C(F)(F)F + hydrogen atom ([H]); 108.3
- C-C: COC(=O)c1[c]cccn1 + F[C](F)F; 106.1
- C-H: [CH2]OC(=O)c1ncccc1C(F)(F)F + hydrogen atom ([H]); 99.7
- C-O: methoxy radical (C[O]) + O=[C]c1ncccc1C(F)(F)F; 99.3
- C-C: CO[C]=O + FC(F)(F)c1[c]nccc1; 95.6
- C-O: methyl radical ([CH3]) + [O]C(=O)c1ncccc1C(F)(F)F; 88.6

## CC(O)C(=O)OCF

- C-F: [CH2]OC(=O)C(C)O + fluorine atom ([F]); 115.0
- O-H: CC([O])C(=O)OCF + hydrogen atom ([H]); 110.2
- C-H: [CH2]C(O)C(=O)OCF + hydrogen atom ([H]); 103.0
- C-H: CC(O)C(=O)O[CH]F + hydrogen atom ([H]); 102.0
- C-O: CC(O)C([O])=O + [CH2]F; 95.7
- C-O: CC(O)[C]=O + [O]CF; 95.3
- C-C: C[CH]O + O=[C]OCF; 89.9
- C-O: C[CH]C(=O)OCF + hydroxyl radical ([OH]); 88.6
- C-H: C[C](O)C(=O)OCF + hydrogen atom ([H]); 81.3
- C-C: methyl radical ([CH3]) + O=C([CH]O)OCF; 75.8